## Geometry, calculated (isolated molecules, Å, at the energy minimum)

34
C11H21NS
C 0.9246 -0.2415 1.7477
C -1.9504 0.2060 0.6877
H -3.0873 1.7601 1.6534
H -3.6167 0.1289 2.0504
H 0.6466 -2.7234 -1.6907
C 0.2742 1.1239 1.4935
S -0.4486 1.8543 2.9858
H 0.7140 0.5905 -3.4774
H 1.8862 -0.0752 2.2335
H 2.1257 -0.2597 -4.0848
H -1.5884 -0.2155 3.4355
N -0.0928 0.5971 -0.9031
C -2.7351 0.7505 1.8775
H -0.3787 -1.5504 -2.5211
H 0.3220 -0.8211 2.4472
H -2.4651 1.2089 3.9807
H 0.0235 1.3857 -1.5228
H -2.5868 0.1613 -0.1966
C 1.1968 -0.0845 -0.7513
H -1.6330 -0.8193 0.8941
H 2.3322 1.0569 -2.9289
H 2.5822 -1.2127 -1.8785
H 0.2605 -1.6957 0.2789
C 1.1058 -1.0259 0.4379
H 1.0500 1.8404 1.2160
H 2.0022 -1.6457 0.4854
H -1.0953 2.0805 0.1705
C 1.6982 0.2104 -3.1998
H 0.9345 -2.3575 -3.3873
C -0.7337 1.0636 0.3432
C -1.9005 0.7903 3.1484
C 0.6403 -1.9246 -2.4310
C 1.5868 -0.7911 -2.0547
H 2.0061 0.6342 -0.5392

Structure: CC(C)[C@@H]1CC[C@@H]2SCCC[C@@H]2N1

34
C11H21NS
C -1.7831 -0.5803 2.9736
C -2.1316 0.1177 -1.0906
H 0.7931 -0.5367 0.8464
H 3.1116 0.4825 -2.8975
H -1.0336 2.0516 2.4416
H 0.6862 1.7462 2.2424
H -1.8501 -1.4393 3.6395
H -0.9394 -0.2426 -2.8568
C -0.5356 0.9749 0.6680
H -0.2781 0.4411 4.1074
C 0.2878 -0.5330 -1.1197
H -0.5285 1.2403 -2.0179
H -2.5818 0.1152 3.2425
S -2.1042 -1.2098 1.3100
H 1.3057 -1.2511 -2.8347
C 2.1821 0.6434 -2.3509
C -0.4262 0.0987 3.0806
H -2.8397 0.8512 -1.4775
H 0.3570 -0.6364 2.8824
H 3.4854 -1.7056 -1.7514
H -0.0869 -1.5468 -0.9163
C 1.5776 -0.6909 -1.9334
C -1.9169 0.3588 0.4171
H 2.1784 -2.4750 -0.8477
H -0.5248 1.9296 0.1304
H 1.5136 1.2129 -2.9962
C -0.3024 1.2961 2.1411
C -0.8160 0.1984 -1.8668
C 2.5958 -1.5135 -1.1518
H 2.4021 1.2442 -1.4686
H -2.6820 1.0375 0.8028
H -2.5848 -0.8642 -1.2440
H 2.9083 -0.9752 -0.2562
N 0.5609 0.1602 0.1523

Structure: CC(C)[C@@H]1CC[C@H]2SCCC[C@H]2N1

49
C15H32SSi
H 1.8118 -0.9850 0.0590
C -0.1836 -0.7347 0.8901
H -0.4981 -0.7278 -3.3324
H -1.1385 1.0856 -0.9822
S 0.1638 -3.4093 0.6229
H -0.3239 -4.2537 -0.2952
H -0.4881 3.5714 -2.0472
C -1.9477 -1.5907 3.4152
H -2.4978 -2.8385 -0.6385
C 1.2450 -0.2142 0.5854
H 1.1115 -1.6917 4.6133
H 1.6870 3.2878 -4.2728
C 0.9227 1.1276 -1.6474
C 1.2957 2.3747 -3.8238
H -0.2306 0.8830 4.4954
H -0.9596 1.4729 -2.6619
H -1.9458 -0.7559 -2.3603
H 1.5068 0.3464 -2.1492
H 0.7419 1.3381 3.0995
C 0.5705 3.6613 -1.7994
H -2.6616 -1.1259 -0.2341
H 0.8929 -2.9774 3.4237
H -0.8814 0.0864 0.6934
H 1.8831 1.5354 -4.1976
C -0.5692 0.8249 -1.8754
H 0.6546 3.7836 -0.7204
H -2.8084 -1.0553 3.0122
H 0.7067 1.8447 0.3722
H 0.8556 -1.6744 -1.5546
C -2.1673 -2.0580 0.0486
C 1.3574 2.4545 -2.3021
H 1.7933 -0.0626 1.5186
C 1.3202 1.1162 -0.1681
H 2.0377 -1.6737 3.1158
C -0.1900 0.8603 3.4048
H 2.4066 2.6045 -2.0272
H -2.0597 -2.6501 3.1842
H 0.9392 4.5747 -2.2664
H 0.2712 2.2517 -4.1783
H -1.9722 -1.4840 4.5021
C -0.6523 -1.8915 -0.0268
Si -0.3242 -0.9056 2.7858
H -1.0148 1.4699 3.0306
C -0.2299 -1.7429 -1.4978
H -0.4897 -2.6805 -1.9976
H 2.3518 1.4759 -0.0999
H -2.4914 -2.3276 1.0483
C 1.0631 -1.9086 3.5439
C -0.8644 -0.6120 -2.3081

Structure: CC(C)[C@@H]1CCC[C@@](C)(S)[C@@H]([Si](C)(C)C)CC1

49
C15H32SSi
C -0.4547 -2.0013 -0.0525
S 3.0331 1.3261 -0.9055
H -2.6350 -1.9811 -1.9355
C -1.7507 2.4165 -1.4563
H -0.1969 -2.9058 1.8898
C -0.6240 0.4245 0.8505
H -2.1812 3.3711 -1.7642
H 2.0895 2.5445 1.5394
H 0.9355 -3.4347 0.6674
H 2.2371 -1.2843 -0.3707
H 1.9053 3.9508 -1.4812
H -3.1461 -2.9835 0.3590
H -1.9908 -0.5649 -0.4561
H 2.2309 -2.2630 2.1566
H -2.8173 -4.5804 -0.2973
C -1.8457 -2.7239 -2.0554
C 0.4301 -2.5504 1.0675
C 0.4730 0.9519 -0.1153
H 1.1913 2.9676 -2.7561
H -1.3960 1.1825 1.0060
H 1.1027 -0.9820 2.4211
C -0.3199 3.8341 0.8427
Si -0.0884 2.7015 -0.6333
C -1.2610 -3.1419 -0.7095
H -0.5419 -3.9442 -0.9047
H 0.6286 4.2511 1.1815
H -2.0079 -1.1745 1.1861
C 1.5116 -1.6227 1.6428
C -1.3456 -0.8414 0.3818
C 1.9086 0.6987 0.4144
H 0.3978 4.4604 -2.2524
H 1.5217 1.1813 2.5046
H -0.9611 4.6710 0.5587
H -1.9736 -4.0400 1.1491
C -2.3580 -3.7162 0.1826
H -1.0786 -2.2988 -2.7040
C 2.1959 1.4740 1.6987
C 0.9632 3.5961 -1.8944
H -0.7877 3.3326 1.6902
H 3.3371 -0.7925 0.8859
C 2.2814 -0.7915 0.6025
H 0.2099 -1.6344 -0.8405
H 0.3919 0.3883 -1.0539
H 3.2164 1.2816 2.0314
H -1.6317 1.8064 -2.3542
H -2.2824 -3.5816 -2.5668
H -2.4756 1.9206 -0.8106
H 4.1603 0.8319 -0.3785
H -0.2010 0.2698 1.8386

Structure: CC(C)[C@@H]1CCC[C@@](C)(S)[C@H]([Si](C)(C)C)CC1

49
C15H32SSi
H -1.4815 0.3552 1.0378
H 3.1210 -1.5861 0.6180
H -0.4315 3.5857 1.4334
C 2.2771 -1.7624 -0.0538
H 2.3689 -3.1069 3.8046
H 0.2742 -2.4925 0.1430
H -0.4885 -4.1533 1.6416
Si -1.5855 2.4741 -0.4606
C 0.0423 -3.6404 2.4442
H 1.2788 -0.8984 -2.9867
C 0.3463 -0.6929 1.2808
H -0.4272 4.4008 -1.5200
H 0.6133 1.5660 -0.1331
S 1.0956 1.9270 -2.8678
H -2.1743 4.6503 -1.4042
H -2.1533 3.9539 1.4356
C 0.1391 0.6164 -2.0006
H 1.9408 -3.7610 1.4934
H 2.4994 -2.6912 -0.5872
H -1.4990 3.6337 -2.6794
H 2.1933 0.3266 -0.4784
H 2.1819 1.8731 -2.0882
C -0.7164 -0.0414 0.3667
C -1.0739 0.3628 -2.8936
H -1.5867 2.4044 2.0493
H -0.6389 -2.9094 2.8832
H -1.6198 1.2813 -3.1076
H 0.2762 -4.3728 3.2173
H -1.2305 -0.8194 -0.2056
C 2.2032 -0.6066 -1.0445
H -3.5447 1.5575 -1.7105
H 2.9980 -1.8508 2.7448
H 3.1183 -0.5836 -1.6374
C -1.3966 3.9173 -1.6327
C -1.4236 3.1576 1.2778
H -0.1625 -0.9287 2.2171
C -3.3165 1.7797 -0.6680
H 1.4776 -1.6050 3.6022
H -3.4740 0.8689 -0.0895
C 0.9795 -0.6660 -1.9643
C 1.0087 -1.9868 0.7788
C 1.3120 -2.9747 1.9248
C -0.2695 1.1000 -0.5864
C 2.0860 -2.3440 3.0794
H -1.7568 -0.3311 -2.4009
H 1.1082 0.0479 1.5413
H -0.7633 -0.0761 -3.8414
H 0.3184 -1.4763 -1.6498
H -4.0435 2.5175 -0.3224

Structure: CC(C)[C@@H]1CCC[C@](C)(S)[C@@H]([Si](C)(C)C)CC1

36
C11H23NO
H 0.3262 2.7867 -2.0544
C -1.3170 -0.5627 -2.0714
C 1.1747 -1.8470 2.4020
O 0.6804 3.2473 -0.0715
C -1.2980 0.6134 -1.0870
H -0.5373 -0.4162 -2.8228
C 1.2333 -0.6184 1.4955
H 0.2797 -2.7674 0.0530
H 1.2298 0.5318 -1.9521
H 1.9574 -1.7898 3.1578
H -1.9406 -2.1389 -0.7364
H -1.2726 1.5379 -1.6656
H 0.0995 2.6305 0.3963
H 2.1883 -0.6501 0.9617
H 1.3100 -2.7795 1.8585
H 1.3726 1.5454 1.7825
C -1.0819 -1.8941 -1.3671
H 0.2080 0.7357 2.8281
H 0.2151 -1.8920 2.9216
C 1.0955 1.0543 -0.9963
H 1.9740 0.8485 -0.3884
H -2.7363 -0.2482 0.3209
C -2.5582 0.6721 -0.2322
H -2.2680 -0.5701 -2.6073
H 1.0607 -1.7219 -1.1202
C 0.1691 -1.8326 -0.4948
N -0.0846 0.6244 -0.2466
H -2.4876 1.4906 0.4828
H 1.9361 0.5825 3.1462
H -0.9973 -2.6961 -2.1014
H -3.4251 0.8439 -0.8696
H -0.8271 -0.7739 1.0685
C 1.0334 2.5566 -1.2509
C 0.0862 -0.6518 0.4760
C 1.1879 0.6403 2.3553
H 2.0138 2.9090 -1.5705

Structure: CC(C)[C@@H]1CCC[C@@H](C)N1CCO